# Calculated tautomeric equilibria (gas phase, 298.15 K, ±0.5 kcal/mol)

| tautomer A | tautomer B | ΔH (A to B) (kcal/mol) | ΔG (A to B) (kcal/mol) |
| --- | --- | --- | --- |
| O=Cc1cnccc1S | O=Cc1c[nH]ccc1=S | 7.0 | 6.3 |
| O=Cc1cnccc1S | OC=C1C=NC=CC1=S | 9.1 | 9.7 |
| O=Cc1cnccc1S | O=CC1C=NC=CC1=S | 30.4 | 29.5 |
| O=[N+]([O-])c1ccncc1S | O=[N+]([O-])C1C=CN=CC1=S | 28.7 | 28.2 |
| O=[N+]([O-])c1ccncc1S | [O-][N+](O)=C1C=CN=CC1=S | 12.6 | 13.6 |
| O=[N+]([O-])c1cnccc1S | O=[N+]([O-])c1c[nH]ccc1=S | 9.8 | 9.7 |
| O=[N+]([O-])c1cnccc1S | O=[N+]([O-])C1C=NC=CC1=S | 28.2 | 27.6 |